A distorted molecule: calculated positions (Å), displacements from the relaxed shape (Å), forces (eV/Å, ±0.009) and work on the way back, half of force times distance (eV); atoms in the order of the SMILES, hydrogens last

CC(=O)NCO/C=C\Oc1ccccc1:

Positions:
C1 0.072 2.947 0.616
C2 -0.186 2.112 1.852
O3 -0.600 2.608 2.898
N4 -0.001 0.740 1.706
C5 -0.224 -0.154 2.727
O6 -1.563 -0.642 2.725
C7 -2.024 -1.402 1.666
C8 -1.365 -1.881 0.603
O9 -0.007 -1.794 0.356
C10 0.368 -1.281 -0.848
C11 1.728 -1.469 -1.255
C12 2.142 -0.962 -2.436
C13 1.226 -0.301 -3.267
C14 -0.055 -0.124 -2.886
C15 -0.488 -0.589 -1.695
H16 -0.854 3.296 0.211
H17 0.608 2.405 -0.162
H18 0.643 3.834 0.934
H19 0.376 0.435 0.812
H20 -0.134 0.379 3.721
H21 0.413 -1.028 2.621
H22 -3.017 -1.645 1.737
H23 -1.900 -2.491 -0.122
H24 2.327 -2.027 -0.568
H25 3.176 -1.108 -2.737
H26 1.615 0.142 -4.214
H27 -0.707 0.476 -3.568
H28 -1.552 -0.400 -1.376

Displacements:
C1 -0.007 -0.005 -0.008
C2 0.005 0.000 0.005
O3 -0.005 0.022 0.009
N4 -0.050 -0.032 0.015
C5 0.010 0.015 0.007
O6 0.019 0.003 0.019
C7 -0.027 0.001 -0.007
C8 -0.006 0.018 -0.006
O9 -0.004 -0.017 -0.011
C10 0.012 0.009 0.020
C11 0.042 0.010 -0.019
C12 0.005 0.004 0.008
C13 -0.045 -0.029 0.018
C14 -0.004 -0.034 0.018
C15 0.032 0.003 -0.003
H16 0.021 0.014 -0.007
H17 -0.016 -0.009 -0.013
H18 0.005 0.000 0.009
H19 0.019 -0.001 0.015
H20 0.008 0.049 0.043
H21 -0.035 -0.018 -0.018
H22 0.029 -0.001 -0.027
H23 0.012 -0.003 -0.013
H24 -0.014 -0.003 0.004
H25 0.008 0.005 -0.007
H26 -0.010 0.018 0.011
H27 0.023 0.023 -0.021
H28 -0.008 0.032 0.010

Forces:
C1 0.971 0.066 0.542
C2 -0.819 -0.174 0.834
O3 0.577 -0.541 -1.005
N4 0.887 2.217 -1.827
C5 -0.395 -0.724 1.735
O6 -1.383 -0.725 -0.436
C7 3.328 1.084 0.371
C8 -0.227 -0.360 -0.244
O9 0.084 0.135 0.466
C10 0.932 0.029 -1.184
C11 -2.125 -0.402 1.989
C12 0.495 0.244 -1.192
C13 2.614 0.449 -1.544
C14 -0.991 1.724 -2.245
C15 -2.572 -0.458 2.522
H16 -0.654 0.119 -0.138
H17 0.044 0.032 0.052
H18 -0.183 -0.423 -0.221
H19 -0.239 -0.006 0.579
H20 -0.019 -0.773 -1.211
H21 0.349 0.221 0.224
H22 -2.157 -0.357 0.374
H23 -0.025 0.187 0.155
H24 0.553 -0.154 0.085
H25 -0.220 0.129 -0.057
H26 -0.529 -0.505 0.840
H27 0.388 -0.737 0.855
H28 1.313 -0.295 -0.320

Work:
C1 0.006
C2 0.000
O3 0.012
N4 0.071
C5 0.001
O6 0.018
C7 0.046
C8 0.002
O9 0.004
C10 0.006
C11 0.066
C12 0.003
C13 0.079
C14 0.048
C15 0.046
H16 0.006
H17 0.001
H18 0.001
H19 -0.002
H20 0.045
H21 0.010
H22 0.036
H23 0.001
H24 0.003
H25 0.000
H26 -0.003
H27 0.013
H28 0.012

Sum of the work: 0.531 eV. Energy above the relaxed shape: 0.529 eV